Calculated conformers of C[Si](C)(C)N1C[C@@]2(C#C[N+](=O)[O-])CCCC[C@H]2[C@H]1C(F)(F)F (gas phase, atoms numbered as in the SMILES, hydrogens last, from a machine-learned potential, ±0.1 kcal/mol):

{"conformer": "1", "shape": "C1-Si2-N5-C6 168°; C17-C18-C19-F20 55°", "relative_energy_kcal_per_mol": 0.00}
{"conformer": "2", "shape": "C1-Si2-N5-C6 64°; C17-C18-C19-F20 -66°", "relative_energy_kcal_per_mol": 0.23}
{"conformer": "3", "shape": "C1-Si2-N5-C6 -61°; C17-C18-C19-F20 61°", "relative_energy_kcal_per_mol": 1.01}
{"conformer": "4", "shape": "C1-Si2-N5-C6 -102°; C17-C18-C19-F20 -176°; C6 on C7 equatorial; C8 on C7 axial; C18 on C17 axial", "relative_energy_kcal_per_mol": 1.09}